Bond lengths and angles, calculated (isolated molecules, atoms numbered as in the SMILES, hydrogens last)

**CSc1ccc(SC[C@](C)(CNO)CNC(=O)c2nc[nH]n2)nc1**

bond	length (Å)
C1-S2	1.809
S2-C3	1.766
C3:C4	1.399
C4:C5	1.379
C5:C6	1.403
C6-S7	1.761
S7-C8	1.805
C8-C9	1.536
C9-C10	1.524
C9-C11	1.533
C11-N12	1.464
N12-O13	1.434
C9-C14	1.534
C14-N15	1.446
N15-C16	1.347
C16=O17	1.222
C16-C18	1.491
C18:N19	1.366
N19:C20	1.315
C20:N21	1.344
N21:N22	1.345
C6:N23	1.328
N23:C24	1.339
C24:C3	1.389
N22:C18	1.320

angle	value (degrees)
C1-S2-C3	99.5
S2-C3-C4	121.8
S2-C3-C24	120.6
C4-C3-C24	117.6
C3-C4-C5	119.3
C4-C5-C6	118.5
C5-C6-S7	116.6
C5-C6-N23	123.0
S7-C6-N23	120.4
C6-S7-C8	102.9
S7-C8-C9	115.7
C8-C9-C10	111.8
C8-C9-C11	109.9
C8-C9-C14	104.2

**CSc1ccc(Sc2ccccc2)cc1**

bond	length (Å)
C1-S2	1.795
S2-C3	1.757
C3:C4	1.392
C4:C5	1.394
C5:C6	1.390
C6-S7	1.768
S7-C8	1.770
C8:C9	1.393
C9:C10	1.392
C10:C11	1.389
C11:C12	1.393
C12:C13	1.388
C6:C14	1.398
C14:C15	1.383
C15:C3	1.402
C13:C8	1.396

angle	value (degrees)
C1-S2-C3	102.6
S2-C3-C4	124.6
S2-C3-C15	116.4
C4-C3-C15	118.9
C3-C4-C5	120.2
C4-C5-C6	120.7
C5-C6-S7	118.6
C5-C6-C14	119.1
S7-C6-C14	122.2
C6-S7-C8	101.9
S7-C8-C9	118.6
S7-C8-C13	121.5
C9-C8-C13	119.9
C8-C9-C10	120.0

**CSc1ccc2c(Br)nccc2n1**

bond	length (Å)
C1-S2	1.795
S2-C3	1.748
C3:C4	1.426
C4:C5	1.361
C5:C6	1.418
C6:C7	1.418
C7-Br8	1.901
C7:N9	1.298
N9:C10	1.360
C10:C11	1.368
C11:C12	1.411
C12:N13	1.364
N13:C3	1.311
C12:C6	1.413

angle	value (degrees)
C1-S2-C3	100.8
S2-C3-C4	116.2
S2-C3-N13	119.8
C4-C3-N13	124.0
C3-C4-C5	118.8
C4-C5-C6	118.9
C5-C6-C7	125.6
C5-C6-C12	118.0
C7-C6-C12	116.4
C6-C7-Br8	118.8
C6-C7-N9	125.3
Br8-C7-N9	115.9
C7-N9-C10	117.3
N9-C10-C11	123.7

**CSc1ccc2c(C=O)cc(C(F)F)cc2c1**

bond	length (Å)
C1-S2	1.794
S2-C3	1.752
C3:C4	1.419
C4:C5	1.368
C5:C6	1.420
C6:C7	1.429
C7-C8	1.480
C8=O9	1.210
C7:C10	1.378
C10:C11	1.408
C11-C12	1.499
C12-F13	1.356
C12-F14	1.361
C11:C15	1.369
C15:C16	1.418
C16:C17	1.417
C17:C3	1.374
C16:C6	1.419

angle	value (degrees)
C1-S2-C3	102.4
S2-C3-C4	115.7
S2-C3-C17	125.2
C4-C3-C17	119.2
C3-C4-C5	121.4
C4-C5-C6	120.6
C5-C6-C7	123.7
C5-C6-C16	118.1
C7-C6-C16	118.2
C6-C7-C8	124.7
C6-C7-C10	120.2
C8-C7-C10	115.1
C7-C8-O9	126.9
C7-C10-C11	121.2

**CSc1ccc2c(c1)[C@H](C(F)F)C2**

bond	length (Å)
C1-S2	1.794
S2-C3	1.761
C3:C4	1.408
C4:C5	1.393
C5:C6	1.386
C6:C7	1.383
C7:C8	1.384
C7-C9	1.518
C9-C10	1.499
C10-F11	1.362
C10-F12	1.361
C9-C13	1.573
C8:C3	1.400
C13-C6	1.518

angle	value (degrees)
C1-S2-C3	102.6
S2-C3-C4	115.4
S2-C3-C8	123.6
C4-C3-C8	121.0
C3-C4-C5	122.4
C4-C5-C6	116.0
C5-C6-C7	121.4
C5-C6-C13	144.8
C7-C6-C13	93.7
C6-C7-C8	123.8
C6-C7-C9	93.4
C8-C7-C9	142.8
C7-C8-C3	115.4
C7-C9-C10	114.4

**CSc1ccc2c(c1NO)CC[C@](Cl)([C@H](C)c1nc(F)n[nH]1)C2**

bond	length (Å)
C1-S2	1.812
S2-C3	1.773
C3:C4	1.395
C4:C5	1.383
C5:C6	1.397
C6:C7	1.393
C7:C8	1.405
C8-N9	1.417
N9-O10	1.447
C7-C11	1.503
C11-C12	1.520
C12-C13	1.522
C13-Cl14	1.824
C13-C15	1.540
C15-C16	1.529
C15-C17	1.496
C17:N18	1.327
N18:C19	1.344
C19-F20	1.310
C19:N21	1.310
N21:N22	1.359
C13-C23	1.522
C8:C3	1.400
N22:C17	1.342
C23-C6	1.510

angle	value (degrees)
C1-S2-C3	99.0
S2-C3-C4	119.6
S2-C3-C8	121.1
C4-C3-C8	119.4
C3-C4-C5	120.0
C4-C5-C6	120.9
C5-C6-C7	119.9
C5-C6-C23	118.1
C7-C6-C23	122.0
C6-C7-C8	119.2
C6-C7-C11	121.4
C8-C7-C11	119.4
C7-C8-N9	118.5
C7-C8-C3	120.7